Computed conformers (isolated molecules, atoms numbered as in the SMILES, hydrogens last, from a machine-learned potential, ±0.4 kJ/mol)

C1C[C@@H]2OCO[C@H]3CCS[C@@]23CO1:

conformer: shape | ΔE (kJ/mol)
1: O4 on C3 equatorial; S10 on C11 equatorial; C7 on C11 axial; C2 on C3 axial; C8 on C7 equatorial; S10 on C11 axial; C12 on C11 equatorial | 0.0
2: differs in other angles | 13.2
3: differs in other angles | 24.5
4: differs in other angles | 24.7

C1C[C@@H]2OCO[C@H]3CCS[C@]23CO1:

1: differs in other angles | 0.0
2: differs in other angles | 4.4